## Computed bonds broken and formed (gas phase, 298.15 K, bond dissociation enthalpies in kJ/mol, from a machine-learned potential, ±2 kJ/mol)

[N-]=[N+]=CCCC(=O)O + CCl (chloromethane) -> CCCC=[N+]=[N-] + O=C(O)Cl; broken C-C in [N-]=[N+]=CCCC(=O)O 392.6, C-Cl in CCl (chloromethane) 349.7; formed C-C in CCCC=[N+]=[N-] 376.9, C-Cl in O=C(O)Cl 352.0; ΔH 742.3 - 728.9 = 13.4 kJ/mol

CC(C)CCOO + CCl (chloromethane) -> COOCCC(C)C + Cl (hydrogen chloride); broken O-H in CC(C)CCOO 355.7, C-Cl in CCl (chloromethane) 349.7; formed O-C in COOCCC(C)C 277.4, H-Cl in Cl (hydrogen chloride) 431.1; ΔH 705.4 - 708.5 = -3.1 kJ/mol

C=CCCCC(=O)O + S (hydrogen sulfide) -> O=C(O)CS + C=CCC (1-butene); broken C-C in C=CCCCC(=O)O 362.6, S-H in S (hydrogen sulfide) 380.5; formed C-S in O=C(O)CS 287.3, C-H in C=CCC (1-butene) 425.1; ΔH 743.1 - 712.4 = 30.7 kJ/mol

CNCC(C)=O + S (hydrogen sulfide) -> CS (methanethiol) + CC(=O)CN; broken C-N in CNCC(C)=O 340.6, S-H in S (hydrogen sulfide) 380.5; formed C-S in CS (methanethiol) 311.1, N-H in CC(=O)CN 419.7; ΔH 721.1 - 730.8 = -9.7 kJ/mol